Tautomers, computed (gas phase, 298.15 K, ±3 kJ/mol)

tautomer A: tautomer B; ΔH (A to B) (kJ/mol); ΔG (A to B) (kJ/mol)
C=CCC(Oc1ccccc1)=C(O)O: C=CCC(Oc1ccccc1)C(=O)O; -92.1; -90.3